**Enthalpies of isomers of C8H12O4 (computed, isolated molecules, 298.15 K, from a machine-learned potential, ±0.01 eV)**

isomer: ΔH relative to the lowest isomer listed (eV)
CC(=O)O[C@H]1C[C@H](C(C)=O)CO1: 0.022
CC(=O)O[C@H]1C[C@@H](C(C)=O)CO1: 0.000